Geometry of C#Cc1cccc(/C=C/C=O)c1, C11H8O, calculated (isolated molecules, Å, at the energy minimum)

Rotational constants (GHz): 2.614, 0.390, 0.340

20
C#Cc1cccc(/C=C/C=O)c1
C -0.13 1.27 -4.37
C 0.17 -1.73 2.26
C -0.12 1.16 -1.73
C 0.01 -0.07 -1.08
C 0.01 -0.14 0.32
C -0.13 1.22 -3.16
H 0.10 -0.97 -1.66
H -0.10 1.01 2.14
C 0.15 -1.46 0.94
C -0.10 1.04 1.06
O 0.35 -3.44 3.88
C -0.23 2.26 0.41
H -0.32 3.17 0.99
C -0.24 2.33 -0.98
H 0.23 -2.29 0.26
H -0.33 3.28 -1.48
H -0.14 1.31 -5.43
H 0.10 -0.97 3.02
C 0.32 -3.11 2.71
H 0.39 -3.86 1.91